A molecule relaxed and distorted, calculated positions (Å). Atoms in the order of the SMILES, hydrogens last

OC(O)(C[SiH3])[C@H]1CO1:

Relaxed:
atom,x (Å),y (Å),z (Å)
O1,1.696,0.136,-0.782
C2,0.522,0.080,-0.002
O3,0.504,-1.071,0.795
C4,-0.730,0.050,-0.866
Si5,-0.971,-1.579,-1.774
C6,0.588,1.321,0.864
C7,-0.128,1.377,2.131
O8,1.292,1.151,2.093
H9,1.739,-0.674,-1.299
H10,1.182,-0.941,1.470
H11,-0.675,0.868,-1.585
H12,-1.606,0.222,-0.236
H13,-1.912,-1.368,-2.891
H14,0.317,-2.037,-2.340
H15,-1.504,-2.623,-0.886
H16,0.817,2.235,0.331
H17,-0.709,0.518,2.440
H18,-0.419,2.335,2.535

0.169 eV higher:
atom,x (Å),y (Å),z (Å)
O1,1.702,0.131,-0.783
C2,0.509,0.075,-0.002
O3,0.513,-1.088,0.807
C4,-0.736,0.070,-0.865
Si5,-0.960,-1.527,-1.762
C6,0.583,1.330,0.874
C7,-0.116,1.377,2.137
O8,1.285,1.152,2.085
H9,1.742,-0.658,-1.287
H10,1.172,-0.929,1.482
H11,-0.655,0.837,-1.580
H12,-1.639,0.224,-0.245
H13,-1.914,-1.372,-2.896
H14,0.314,-2.020,-2.335
H15,-1.486,-2.603,-0.859
H16,0.808,2.233,0.372
H17,-0.756,0.503,2.440
H18,-0.377,2.330,2.528